**Reaction enthalpies from bond strengths (calculated, isolated molecules, 298.15 K, bond dissociation enthalpies in kJ/mol, ±2 kJ/mol)**

CC(=O)NC[N+](=O)[O-] + hydrogen fluoride, F → fluoromethane, CF + O=CNC[N+](=O)[O-]
Broken: C-C in CC(=O)NC[N+](=O)[O-] 382.0, F-H in hydrogen fluoride, F 570.3
Formed: C-F in fluoromethane, CF 461.5, C-H in O=CNC[N+](=O)[O-] 401.6
ΔH = 952.3 - 863.1 = 89.2 kJ/mol

NCCCc1cccc(-c2ccccc2)c1 + bromine, BrBr → NCCC(Br)c1cccc(-c2ccccc2)c1 + hydrogen bromide, Br
Broken: C-H in NCCCc1cccc(-c2ccccc2)c1 369.4, Br-Br in bromine, BrBr 192.5
Formed: C-Br in NCCC(Br)c1cccc(-c2ccccc2)c1 251.6, H-Br in hydrogen bromide, Br 364.7
ΔH = 561.9 - 616.3 = -54.4 kJ/mol

CC(C)(C)CCO + bromine, BrBr → CC(C)(CBr)CCO + hydrogen bromide, Br
Broken: C-H in CC(C)(C)CCO 425.8, Br-Br in bromine, BrBr 192.5
Formed: C-Br in CC(C)(CBr)CCO 302.5, H-Br in hydrogen bromide, Br 364.7
ΔH = 618.3 - 667.2 = -48.9 kJ/mol

C#Cc1ccc2c(C(C)=O)c[nH]c2c1 + chlorine, ClCl → CC(=O)c1c[nH]c2cc(Cl)ccc12 + chloroacetylene, C#CCl
Broken: C-C in C#Cc1ccc2c(C(C)=O)c[nH]c2c1 586.6, Cl-Cl in chlorine, ClCl 242.0
Formed: C-Cl in CC(=O)c1c[nH]c2cc(Cl)ccc12 406.1, C-Cl in chloroacetylene, C#CCl 458.6
ΔH = 828.6 - 864.7 = -36.1 kJ/mol